Calculated bond lengths and angles (isolated molecules, atoms numbered as in the SMILES, hydrogens last):

COc1ccc(/C=N\COC(F)(F)F)cc1

bond,length (Å)
C1-O2,1.417
O2-C3,1.353
C3:C4,1.392
C4:C5,1.393
C5:C6,1.394
C6-C7,1.473
C7=N8,1.276
N8-C9,1.430
C9-O10,1.434
O10-C11,1.337
C11-F12,1.335
C11-F13,1.320
C11-F14,1.343
C6:C15,1.403
C15:C16,1.379
C16:C3,1.398

angle,value (degrees)
C1-O2-C3,117.1
O2-C3-C4,124.4
O2-C3-C16,115.8
C4-C3-C16,119.8
C3-C4-C5,119.6
C4-C5-C6,121.4
C5-C6-C7,124.8
C5-C6-C15,117.9
C7-C6-C15,117.2
C6-C7-N8,131.0
C7-N8-C9,120.9
N8-C9-O10,109.2
C9-O10-C11,115.1
O10-C11-F12,113.2

C=C/C=C(\C(=O)C#N)S(C)(=O)=O

bond,length (Å)
C1=C2,1.341
C2-C3,1.446
C3=C4,1.351
C4-C5,1.480
C5=O6,1.209
C5-C7,1.477
C7#N8,1.157
C4-S9,1.778
S9-C10,1.764
S9=O11,1.431
S9=O12,1.432

angle,value (degrees)
C1-C2-C3,119.7
C2-C3-C4,127.7
C3-C4-C5,123.6
C3-C4-S9,117.2
C5-C4-S9,118.9
C4-C5-O6,124.3
C4-C5-C7,117.1
O6-C5-C7,118.5
C5-C7-N8,175.1
C4-S9-C10,105.7
C4-S9-O11,106.2
C4-S9-O12,107.1
C10-S9-O11,108.6
C10-S9-O12,107.4